Computed reaction enthalpies from bond strengths (gas phase, 298.15 K, bond dissociation enthalpies in kJ/mol, machine-learned potential, ±2 kJ/mol)

CC(=O)NCOC(=O)C(N)[N+](=O)[O-] + hydrogen bromide (Br) -> NBr + CC(=O)NCOC(=O)C[N+](=O)[O-]; broken N-C in CC(=O)NCOC(=O)C(N)[N+](=O)[O-] 379, Br-H in hydrogen bromide (Br) 365; formed N-Br in NBr 218, C-H in CC(=O)NCOC(=O)C[N+](=O)[O-] 414; ΔH 744 - 632 = 112 kJ/mol

CC(=O)OC(N)C(=O)OCC#N + chloromethane (CCl) -> CC(=O)OCC#N + CC(=O)OC(N)Cl; broken C-C in CC(=O)OC(N)C(=O)OCC#N 375, C-Cl in chloromethane (CCl) 350; formed C-C in CC(=O)OCC#N 404, C-Cl in CC(=O)OC(N)Cl 343; ΔH 725 - 747 = -22 kJ/mol

CC(=O)OC(N)C(=O)OCC(F)(F)F + hydrogen ([H][H]) -> O=COCC(F)(F)F + CC(=O)OCN; broken C-C in CC(=O)OC(N)C(=O)OCC(F)(F)F 372, H-H in hydrogen ([H][H]) 435; formed C-H in O=COCC(F)(F)F 420, C-H in CC(=O)OCN 403; ΔH 807 - 823 = -16 kJ/mol

CC(=O)OC(N)C(=O)OCCO + water (O) -> hydrogen peroxide (OO) + CCOC(=O)C(N)OC(C)=O; broken O-C in CC(=O)OC(N)C(=O)OCCO 397, O-H in water (O) 496; formed O-O in hydrogen peroxide (OO) 210, C-H in CCOC(=O)C(N)OC(C)=O 428; ΔH 893 - 638 = 255 kJ/mol

CC(=O)OC(N)C(=O)OCCc1ccccc1 + hydrogen chloride (Cl) -> CC(=O)OC(N)(Cl)C(=O)OCCc1ccccc1 + hydrogen ([H][H]); broken C-H in CC(=O)OC(N)C(=O)OCCc1ccccc1 363, Cl-H in hydrogen chloride (Cl) 431; formed C-Cl in CC(=O)OC(N)(Cl)C(=O)OCCc1ccccc1 289, H-H in hydrogen ([H][H]) 435; ΔH 794 - 724 = 70 kJ/mol

CC(=O)OC(N)C(=O)OCCl + hydrogen peroxide (OO) -> CC(=O)OC(N)O + O=C(O)OCCl; broken C-C in CC(=O)OC(N)C(=O)OCCl 366, O-O in hydrogen peroxide (OO) 210; formed C-O in CC(=O)OC(N)O 427, C-O in O=C(O)OCCl 470; ΔH 576 - 897 = -321 kJ/mol

CC(=O)OC(N)C(=O)OCN(C)C + methane (C) -> CC(N)C(=O)OCN(C)C + acetic acid (CC(=O)O); broken C-O in CC(=O)OC(N)C(=O)OCN(C)C 304, C-H in methane (C) 438; formed C-C in CC(N)C(=O)OCN(C)C 299, O-H in acetic acid (CC(=O)O) 457; ΔH 742 - 756 = -14 kJ/mol